Conformers of CSCNC(=O)[C@H](N)SC (calculated, isolated molecules, atoms numbered as in the SMILES, hydrogens last, ±0.004 eV)

conformer	shape	ΔE (eV)
1	C1-S2-C3-N4 -64°; S2-C3-N4-C5 108°; C3-N4-C5-O6 10°; N4-C5-C7-N8 -145°; C5-C7-N8-H18 -161°	0.000
2	C1-S2-C3-N4 65°; S2-C3-N4-C5 -105°; C3-N4-C5-O6 -6°; N4-C5-C7-N8 157°; C5-C7-N8-H18 152°	0.034
3	C1-S2-C3-N4 64°; S2-C3-N4-C5 -106°; C3-N4-C5-O6 -3°; N4-C5-C7-N8 -150°; C5-C7-N8-H18 -160°	0.044
4	C1-S2-C3-N4 66°; S2-C3-N4-C5 -105°; C3-N4-C5-O6 -5°; N4-C5-C7-N8 165°; C5-C7-N8-H18 49°	0.094